One bond to hydrogen stretched or pressed: computed positions (Å) and forces (eV/Å, ±0.009); atoms in the order of the SMILES, hydrogens last

molecule,bond,relaxed length (Å),length (Å),"force on H, away from its neighbour (eV/Å)",energy above the relaxed shape (eV)
CC#C[C@@H]1C[C@@H]1/C=C\CC(C)=O,C8–H21,1.083,1.407,-4.743,1.043

**CC#C[C@@H]1C[C@@H]1/C=C\CC(C)=O**

atom,x (Å),y (Å),z (Å),Fx (eV/Å),Fy (eV/Å),Fz (eV/Å)
C1,0.256,-0.549,2.949,-0.021,0.003,0.036
C2,0.244,0.407,1.846,0.003,-0.031,0.031
C3,0.213,1.183,0.921,-0.003,0.055,-0.061
C4,0.154,2.084,-0.199,-0.036,-0.020,0.023
C5,-1.069,2.947,-0.403,-0.003,-0.036,0.010
C6,-0.814,1.812,-1.347,0.084,0.005,0.017
C7,-1.717,0.630,-1.330,-0.313,-0.283,0.019
C8,-1.319,-0.643,-1.366,-2.826,-2.864,0.095
C9,0.104,-1.088,-1.418,-0.210,-0.283,-0.020
C10,0.481,-2.023,-0.282,-0.010,-0.063,0.063
C11,1.956,-2.147,-0.002,-0.011,-0.029,-0.018
O12,-0.347,-2.641,0.348,0.062,0.004,0.007
H13,-0.147,-1.506,2.620,0.003,0.003,-0.002
H14,1.270,-0.709,3.310,0.005,-0.001,-0.004
H15,-0.345,-0.186,3.782,0.013,-0.010,-0.024
H16,1.098,2.526,-0.484,0.021,0.011,-0.008
H17,-0.917,3.959,-0.747,-0.005,-0.007,-0.009
H18,-1.867,2.810,0.313,0.009,0.006,-0.004
H19,-0.428,2.094,-2.318,-0.001,-0.003,-0.013
H20,-2.780,0.836,-1.285,0.010,0.017,-0.005
H21,-2.288,-1.662,-1.317,3.280,3.422,-0.166
H22,0.789,-0.241,-1.423,-0.046,0.060,0.020
H23,0.297,-1.646,-2.342,-0.009,0.007,0.006
H24,2.136,-2.952,0.705,-0.004,0.015,-0.017
H25,2.309,-1.203,0.411,0.010,0.024,0.016
H26,2.506,-2.326,-0.927,-0.002,-0.002,0.007